Geometry (computed, gas phase, Å, at the energy minimum):

C=Cc1cccc2cc(C(=O)OC)[nH]c12, C12H11NO2

Rotational constants (GHz): 1.204, 0.374, 0.287

26
C=Cc1cccc2cc(C(=O)OC)[nH]c12 C12H11NO2
H 0.82 -3.43 -3.01
C -0.43 -1.93 -2.14
C -1.49 0.04 -0.82
H 2.74 -3.00 -1.54
H 3.89 -0.71 2.26
C -0.49 -0.92 -1.17
C -1.48 1.95 0.93
H -1.27 -2.12 -2.79
O -2.71 2.29 0.54
H 2.06 -0.49 2.22
C 0.74 -2.66 -2.26
O -0.85 2.52 1.79
H 3.91 -1.60 0.04
C 0.62 -0.70 -0.32
H -2.62 4.30 1.06
C -0.96 0.80 0.19
C 1.81 -1.45 -0.41
H -4.23 3.58 0.80
N 0.30 0.35 0.50
C 1.83 -2.41 -1.42
C 2.97 -1.27 0.46
C 2.97 -0.78 1.70
C -3.25 3.43 1.22
H -2.46 0.17 -1.26
H 0.91 0.83 1.14
H -3.31 3.23 2.29

O=Cc1ccc(/C(C[C@H]2CCC[C@@H]3C[C@H]23)=N/O)cc1, C16H19NO2

Rotational constants (GHz): 0.609, 0.200, 0.173

38
O=Cc1ccc(/C(C[C@H]2CCC[C@@H]3C[C@H]23)=N/O)cc1 C16H19NO2
H 0.48 1.21 -3.22
H -0.91 -2.41 -0.61
C -2.24 0.63 -2.49
C -0.46 -1.35 1.17
H -2.31 -0.28 -0.48
C -0.18 -1.68 -0.26
H -1.86 -0.40 -4.31
C -0.22 -0.45 -1.18
H 0.80 -2.15 -0.33
H 0.47 0.29 -0.77
H -3.11 -2.63 1.66
C 2.75 0.32 2.26
C 1.02 0.87 3.84
H 0.49 0.06 -4.53
H 2.88 2.25 5.11
H -0.89 2.19 -1.66
N -1.52 -1.69 1.81
H 2.17 -0.92 0.63
C -1.48 0.48 -3.79
C 3.30 1.77 4.21
O 4.47 1.93 3.92
C 1.84 -0.42 1.53
C 2.35 0.97 3.42
O -2.42 -2.42 1.03
H -3.31 0.50 -2.57
H -1.67 1.34 -4.43
C -1.62 0.15 -1.19
H -0.92 0.05 3.43
C 0.11 0.12 3.11
C 0.02 0.29 -3.58
H 3.78 0.41 1.94
C 0.51 -0.54 1.95
C 0.26 -0.83 -2.57
H -0.27 -1.73 -2.91
H -2.55 2.16 -0.90
H 0.71 1.38 4.74
C -1.79 1.63 -1.46
H 1.33 -1.09 -2.53

COC[C@H]1CCC=C1N(C)C, C9H17NO

Rotational constants (GHz): 1.497, 0.749, 0.569

28
COC[C@H]1CCC=C1N(C)C C9H17NO
H -3.05 -1.70 0.46
C 2.99 -2.01 1.26
H -1.64 -1.20 1.40
C 0.80 2.24 -0.88
H -3.24 0.72 -1.49
C 1.20 -0.79 0.39
H 0.71 3.33 -0.92
N -1.74 -0.45 -0.55
H -1.03 1.78 -2.15
C -2.38 -0.86 0.68
C 0.31 0.40 0.66
H 0.61 2.45 1.26
C 1.05 1.74 0.56
C -0.74 0.52 -0.43
H 1.63 1.97 -1.54
H -3.37 -1.05 -1.68
H -2.97 -0.06 1.14
O 2.10 -0.94 1.47
H 1.76 -0.63 -0.55
H -2.14 -0.15 -2.57
H -0.13 0.27 1.65
C -2.67 -0.21 -1.63
H 3.64 -2.06 2.13
H 2.45 -2.95 1.15
H 0.61 -1.70 0.27
C -0.46 1.53 -1.27
H 2.10 1.64 0.81
H 3.60 -1.85 0.36